## Bond dissociation enthalpy by substituent (calculated, gas phase, 298.15 K, machine-learned potential, ±0.5 kcal/mol)

substituent	molecule	product	bond dissociation enthalpy (kcal/mol)
dimethylamino	CN(C)c1cccc(S)c1	CN(C)c1c[c]cc(S)c1 + [H]	112.1
aminomethyl	NCc1cccc(S)c1	NCc1c[c]cc(S)c1 + [H]	112.3
isopropyl	CC(C)c1cccc(S)c1	CC(C)c1c[c]cc(S)c1 + [H]	112.4
amino	Nc1cccc(S)c1	Nc1c[c]cc(S)c1 + [H]	112.4
methyl	Cc1cccc(S)c1	Cc1c[c]cc(S)c1 + [H]	112.4
ethyl	CCc1cccc(S)c1	CCc1c[c]cc(S)c1 + [H]	112.4
4-methylphenyl	Cc1ccc(-c2cccc(S)c2)cc1	Cc1ccc(-c2c[c]cc(S)c2)cc1 + [H]	112.5
mercapto	Sc1cccc(S)c1	Sc1c[c]cc(S)c1 + [H]	112.6
H	Sc1ccccc1 (thiophenol)	Sc1c[c]ccc1 + [H]	112.6
2-hydroxyethyl	OCCc1cccc(S)c1	OCCc1c[c]cc(S)c1 + [H]	112.6
acetamido	CC(=O)Nc1cccc(S)c1	CC(=O)Nc1c[c]cc(S)c1 + [H]	112.9
fluoro	Fc1cccc(S)c1	Fc1c[c]cc(S)c1 + [H]	112.9
chloro	Sc1cccc(Cl)c1	Sc1c[c]cc(Cl)c1 + [H]	112.9
methoxycarbonyl	COC(=O)c1cccc(S)c1	COC(=O)c1c[c]cc(S)c1 + [H]	113.0
formyl	O=Cc1cccc(S)c1	O=Cc1c[c]cc(S)c1 + [H]	113.1
trifluoromethyl	FC(F)(F)c1cccc(S)c1	FC(F)(F)c1c[c]cc(S)c1 + [H]	113.3
cyano	N#Cc1cccc(S)c1	N#Cc1c[c]cc(S)c1 + [H]	113.5
nitro	O=[N+]([O-])c1cccc(S)c1	O=[N+]([O-])c1c[c]cc(S)c1 + [H]	113.5

substituent	molecule	product	bond dissociation enthalpy (kcal/mol)
H	FCCOc1ccccc1	FC[CH]Oc1ccccc1 + [H]	95.2
2-furyl	FC(COc1ccccc1)c1ccco1	FC([CH]Oc1ccccc1)c1ccco1 + [H]	95.7
phenyl	FC(COc1ccccc1)c1ccccc1	FC([CH]Oc1ccccc1)c1ccccc1 + [H]	95.8
carboxymethyl	O=C(O)CC(F)COc1ccccc1	O=C(O)CC(F)[CH]Oc1ccccc1 + [H]	95.8
cyclobutyl	FC(COc1ccccc1)C1CCC1	FC([CH]Oc1ccccc1)C1CCC1 + [H]	96.4
amino	NC(F)COc1ccccc1	NC(F)[CH]Oc1ccccc1 + [H]	97.0

substituent	molecule	product	bond dissociation enthalpy (kcal/mol)
aminomethyl	NCCCCOO	NCC[CH]COO + [H]	94.1
isopropyl	CC(C)CCCOO	CC(C)C[CH]COO + [H]	98.1
phenyl	OOCCCc1ccccc1	OOC[CH]Cc1ccccc1 + [H]	98.7
amino	NCCCOO	NC[CH]COO + [H]	99.1
dimethylamino	CN(C)CCCOO	CN(C)C[CH]COO + [H]	99.3
H	CCCOO	C[CH]COO + [H]	99.4
methoxy	COCCCOO	COC[CH]COO + [H]	99.7
vinyl	C=CCCCOO	C=CC[CH]COO + [H]	99.7